## Computed electron affinities of radicals (isolated molecules, 298.15 K, from a machine-learned potential, ±0.5 kcal/mol)

radical,anion,electron affinity (kcal/mol)
[CH2]C(=O)Nc1cnco1,[CH2-]C(=O)Nc1cnco1,48.6
CC(=O)[N]c1cnco1,CC(=O)[N-]c1cnco1,63.3
[CH2]C(=O)c1cnco1,[CH2-]C(=O)c1cnco1,53.1